## Proton affinities of CC(=O)C1CCCOC1, calculated (gas phase, 298.15 K, from a machine-learned potential, ±0.02 eV)

ion formed: atom | proton affinity (eV)
CC(=[OH+])C1CCCOC1: O | 9.156